Isomers, computed (isolated molecules, 298.15 K)

C13H14FN3O2S (±4 kJ/mol):

isomer	relative enthalpy (kJ/mol)
O=S(=O)(Nc1ccc2ccnnc2c1)C1(F)CCCC1	77
Cc1ncc(CNc2ccc(S(N)(=O)=O)cc2)cc1F	0

C14H15NO2 (±1.1 kJ/mol):

isomer	relative enthalpy (kJ/mol)
C=C[C@H](OC/C=C\C#N)c1ccc(OC)cc1	0
C=C[C@H](OC/C=C/C#N)c1ccc(OC)cc1	0

C16H23N3O (±1.3 kJ/mol):

isomer	relative enthalpy (kJ/mol)
O=C(c1ccnnc1)[C@H]1CNCC[C@@H]2CCCC[C@@H]2C1	2
O=C(c1ccnnc1)[C@H]1CNCC[C@H]2CCCC[C@H]2C1	7
O=C(c1ccnnc1)[C@H]1CNCC[C@H]2CCCC[C@@H]2C1	6
O=C(c1ccnnc1)[C@H]1CNCC[C@@H]2CCCC[C@H]2C1	0

C7H9FO2 (±0.8 kJ/mol):

isomer	relative enthalpy (kJ/mol)
CC(=O)C/C=C/C(=O)CF	2
CC(=O)C/C=C\C(=O)CF	0

C8H16O2Si (±0.9 kJ/mol):

isomer	relative enthalpy (kJ/mol)
CC(=O)C[C@H]1O[C@H]1[Si](C)(C)C	10
CC(=O)C[C@H]1O[C@@H]1[Si](C)(C)C	0

C6H8N2O (±0.8 kJ/mol):

isomer	relative enthalpy (kJ/mol)
CC(=O)N/C=C(/C)C#N	0
CC(=O)N/C=C(\C)C#N	12

C12H21F2NO3S2 (±1.3 kJ/mol):

isomer	relative enthalpy (kJ/mol)
CCNS(=O)(=O)[C@H]1CCCSC[C@@]1(C(=O)CC)C(F)F	0
CCNS(=O)(=O)[C@H]1CCCSC[C@]1(C(=O)CC)C(F)F	2

C12H12N4O2S (±3 kJ/mol):

isomer	relative enthalpy (kJ/mol)
CN(c1ccnnc1)[C@]1(C(=O)O)Cc2csnc2C1	0
CCOc1ccccc1Sc1cc(/C=N/O)nnn1	235